Vibrations, calculated (gas phase, harmonic)

**CC(=O)[C@@H]1C[C@H](C2CC2)C(=O)O1, C9H12O3**

Vibrational wavenumbers, cm⁻¹: 39, 58, 66, 92, 146, 160, 186, 242, 294, 322, 380, 427, 491, 543, 574, 611, 653, 729, 772, 816, 828, 839, 899, 934, 947, 988, 1009, 1020, 1029, 1056, 1077, 1100, 1119, 1131, 1164, 1187, 1200, 1212, 1231, 1267, 1277, 1304, 1331, 1346, 1369, 1402, 1444, 1466, 1477, 1477, 1499, 1522, 1778, 1856, 3020, 3048, 3051, 3074, 3121, 3144, 3146, 3154, 3159, 3172, 3233, 3248
Zero-point energy: 124.3 kcal/mol
Entropy at 298.15 K (vibrations below 60 cm^-1 counted as 60): 452.0 J/(mol K)
Rotational constants (GHz): 1.887, 0.552, 0.468

**C=CO[C@@H](/C=C\N(C)C)S(C)(=O)=O, C8H15NO3S**

Vibrational wavenumbers, cm⁻¹: 38, 50, 71, 82, 121, 133, 166, 182, 209, 215, 226, 244, 255, 311, 318, 356, 365, 392, 413, 506, 516, 547, 591, 683, 714, 764, 786, 835, 867, 876, 961, 969, 981, 987, 992, 1032, 1049, 1078, 1118, 1129, 1181, 1185, 1216, 1223, 1252, 1270, 1338, 1341, 1349, 1360, 1381, 1436, 1450, 1451, 1457, 1465, 1483, 1498, 1507, 1512, 1527, 1677, 1704, 2972, 2977, 3063, 3066, 3087, 3089, 3105, 3134, 3158, 3162, 3167, 3191, 3209, 3213, 3261
Zero-point energy: 144.7 kcal/mol
Entropy at 298.15 K (vibrations below 60 cm^-1 counted as 60): 513.1 J/(mol K)
Rotational constants (GHz): 0.971, 0.540, 0.413

**C/C(N)=C/c1ccc(F)cc1, C9H10FN**

Vibrational wavenumbers, cm⁻¹: 58, 82, 123, 176, 214, 312, 317, 381, 398, 422, 433, 460, 516, 566, 590, 645, 677, 728, 784, 799, 836, 850, 876, 908, 964, 989, 1026, 1034, 1066, 1113, 1138, 1178, 1223, 1263, 1295, 1314, 1333, 1403, 1428, 1442, 1487, 1500, 1550, 1632, 1656, 1660, 1719, 3031, 3091, 3148, 3180, 3184, 3192, 3214, 3214, 3543, 3650
Zero-point energy: 107.2 kcal/mol
Entropy at 298.15 K (vibrations below 60 cm^-1 counted as 60): 413.0 J/(mol K)
Rotational constants (GHz): 3.417, 0.526, 0.469

**c1ccc(Oc2cccc(C3CC3)c2)cc1, C15H14O**

Vibrational wavenumbers, cm⁻¹: 11, 35, 61, 67, 149, 155, 228, 246, 320, 352, 357, 413, 419, 462, 496, 540, 574, 582, 624, 657, 703, 706, 717, 771, 791, 800, 831, 837, 843, 884, 902, 906, 917, 934, 970, 982, 987, 999, 1017, 1018, 1044, 1052, 1076, 1085, 1097, 1098, 1133, 1170, 1174, 1181, 1187, 1207, 1224, 1250, 1280, 1300, 1327, 1346, 1352, 1418, 1474, 1477, 1492, 1512, 1528, 1535, 1633, 1638, 1653, 1657, 3143, 3147, 3172, 3180, 3184, 3185, 3192, 3197, 3204, 3208, 3214, 3214, 3230, 3243
Zero-point energy: 155.2 kcal/mol
Entropy at 298.15 K (vibrations below 60 cm^-1 counted as 60): 479.4 J/(mol K)
Rotational constants (GHz): 0.854, 0.351, 0.280

**NC[C@@H](CCc1ccccc1)c1cccs1, C14H17NS**

Vibrational wavenumbers, cm⁻¹: 22, 30, 46, 56, 77, 110, 153, 167, 202, 240, 276, 306, 354, 401, 412, 439, 456, 501, 545, 562, 585, 626, 629, 655, 708, 712, 755, 760, 778, 841, 847, 859, 862, 875, 910, 915, 933, 968, 988, 998, 1005, 1019, 1047, 1051, 1060, 1084, 1100, 1108, 1123, 1145, 1170, 1176, 1199, 1221, 1232, 1237, 1271, 1309, 1328, 1348, 1356, 1379, 1383, 1387, 1396, 1413, 1483, 1485, 1486, 1495, 1499, 1533, 1578, 1632, 1654, 1666, 3019, 3023, 3035, 3039, 3065, 3082, 3088, 3165, 3172, 3184, 3193, 3202, 3205, 3221, 3254, 3492, 3576
Zero-point energy: 175.3 kcal/mol
Entropy at 298.15 K (vibrations below 60 cm^-1 counted as 60): 519.9 J/(mol K)
Rotational constants (GHz): 0.775, 0.302, 0.270

**FC(F)(F)OC[C@@H]1CCCN1, C6H10F3NO**

Vibrational wavenumbers, cm⁻¹: 24, 50, 65, 115, 155, 221, 241, 308, 440, 452, 487, 597, 624, 626, 631, 701, 781, 856, 888, 901, 928, 937, 1000, 1011, 1077, 1083, 1114, 1142, 1179, 1190, 1219, 1242, 1256, 1272, 1288, 1301, 1314, 1326, 1341, 1370, 1407, 1438, 1459, 1493, 1510, 1513, 1530, 2959, 2968, 3058, 3062, 3079, 3102, 3110, 3125, 3132, 3545
Zero-point energy: 106.1 kcal/mol
Entropy at 298.15 K (vibrations below 60 cm^-1 counted as 60): 427.3 J/(mol K)
Rotational constants (GHz): 2.893, 0.486, 0.459